**Computed tautomers (isolated molecules, 298.15 K, ±0.02 eV)**

tautomer A,tautomer B,ΔH (A to B) (eV),ΔG (A to B) (eV)
C=C(O)OCCCCOP(=O)(OC)OC,COP(=O)(OC)OCCCCOC(C)=O,-1.033,-1.075
CS(=O)(=O)CCCC=C(O)O,CS(=O)(=O)CCCCC(=O)O,-0.873,-0.920
CS(=O)(=O)CCCC=C(O)OO,CS(=O)(=O)CCCCC(=O)OO,-0.921,-0.923
CS(=O)(=O)CCCC=C(N)O,CS(=O)(=O)CCCCC(N)=O,-0.870,-0.876
CS(=O)(=O)CCCCC(=N)O,CS(=O)(=O)CCCCC(N)=O,-0.565,-0.552
CS(=O)(=O)CCCC=CO,CS(=O)(=O)CCCCC=O,-0.182,-0.196
CS(=O)(=O)OCCCC=CO,CS(=O)(=O)OCCCCC=O,-0.282,-0.305